Bond lengths and angles, calculated (gas phase, atoms numbered as in the SMILES, hydrogens last):

O=C(O)c1cscc1Cc1ccccc1:

bond: length (Å)
O1=C2: 1.207
C2-O3: 1.352
C2-C4: 1.469
C4:C5: 1.372
C5:S6: 1.697
S6:C7: 1.713
C7:C8: 1.366
C8-C9: 1.508
C9-C10: 1.503
C10:C11: 1.394
C11:C12: 1.391
C12:C13: 1.391
C13:C14: 1.391
C14:C15: 1.391
C8:C4: 1.436
C15:C10: 1.394

angle: value (degrees)
O1-C2-O3: 122.0
O1-C2-C4: 125.4
O3-C2-C4: 112.5
C2-C4-C5: 122.9
C2-C4-C8: 124.2
C5-C4-C8: 112.9
C4-C5-S6: 111.6
C5-S6-C7: 92.1
S6-C7-C8: 112.6
C7-C8-C9: 124.4
C7-C8-C4: 110.8
C9-C8-C4: 124.8
C8-C9-C10: 112.8
C9-C10-C11: 120.7

O=C(O)c1cscc1Cl:

bond: length (Å)
O1=C2: 1.202
C2-O3: 1.353
C2-C4: 1.474
C4:C5: 1.372
C5:S6: 1.698
S6:C7: 1.710
C7:C8: 1.363
C8-Cl9: 1.713
C8:C4: 1.431

angle: value (degrees)
O1-C2-O3: 122.5
O1-C2-C4: 126.0
O3-C2-C4: 111.5
C2-C4-C5: 122.9
C2-C4-C8: 125.9
C5-C4-C8: 111.2
C4-C5-S6: 112.3
C5-S6-C7: 92.3
S6-C7-C8: 111.3
C7-C8-Cl9: 121.9
C7-C8-C4: 112.9
Cl9-C8-C4: 125.2

O=C(O)c1cscc1O:

bond: length (Å)
O1=C2: 1.217
C2-O3: 1.340
C2-C4: 1.456
C4:C5: 1.374
C5:S6: 1.693
S6:C7: 1.714
C7:C8: 1.367
C8-O9: 1.345
C8:C4: 1.433

angle: value (degrees)
O1-C2-O3: 122.1
O1-C2-C4: 123.5
O3-C2-C4: 114.3
C2-C4-C5: 126.2
C2-C4-C8: 121.4
C5-C4-C8: 112.4
C4-C5-S6: 111.3
C5-S6-C7: 93.0
S6-C7-C8: 111.1
C7-C8-O9: 123.9
C7-C8-C4: 112.2
O9-C8-C4: 124.0

O=Cc1cscc1C(=O)O:

bond: length (Å)
O1=C2: 1.218
C2-C3: 1.459
C3:C4: 1.376
C4:S5: 1.696
S5:C6: 1.705
C6:C7: 1.367
C7-C8: 1.504
C8=O9: 1.204
C8-O10: 1.325
C7:C3: 1.441

angle: value (degrees)
O1-C2-C3: 125.9
C2-C3-C4: 118.0
C2-C3-C7: 130.1
C4-C3-C7: 111.9
C3-C4-S5: 112.3
C4-S5-C6: 91.9
S5-C6-C7: 112.9
C6-C7-C8: 117.3
C6-C7-C3: 111.0
C8-C7-C3: 131.7
C7-C8-O9: 119.9
C7-C8-O10: 118.6
O9-C8-O10: 121.6

O=Cc1cscc1CO:

bond: length (Å)
O1=C2: 1.217
C2-C3: 1.460
C3:C4: 1.375
C4:S5: 1.697
S5:C6: 1.717
C6:C7: 1.363
C7-C8: 1.504
C8-O9: 1.411
C7:C3: 1.436

angle: value (degrees)
O1-C2-C3: 125.1
C2-C3-C4: 120.6
C2-C3-C7: 126.8
C4-C3-C7: 112.6
C3-C4-S5: 111.9
C4-S5-C6: 91.8
S5-C6-C7: 112.8
C6-C7-C8: 123.9
C6-C7-C3: 110.9
C8-C7-C3: 125.2
C7-C8-O9: 113.1

O=Cc1cscc1F:

bond: length (Å)
O1=C2: 1.211
C2-C3: 1.471
C3:C4: 1.372
C4:S5: 1.698
S5:C6: 1.713
C6:C7: 1.359
C7-F8: 1.335
C7:C3: 1.422

angle: value (degrees)
O1-C2-C3: 123.2
C2-C3-C4: 124.3
C2-C3-C7: 125.3
C4-C3-C7: 110.4
C3-C4-S5: 112.1
C4-S5-C6: 92.9
S5-C6-C7: 109.7
C6-C7-F8: 123.5
C6-C7-C3: 114.9
F8-C7-C3: 121.6